## Conformers, calculated (isolated molecules, atoms numbered as in the SMILES, hydrogens last, machine-learned potential, ±0.004 eV)

### O=C(C[SiH3])C(O)O

{"conformer": "1", "shape": "O1-C2-C3-Si4 -92°; O1-C2-C5-O6 -117°; C2-C5-O6-H14 167°; C2-C5-O7-H15 -16°; hydrogen bond O7-H···O1 2.02 Å", "relative_energy_ev": 0.000}
{"conformer": "2", "shape": "O1-C2-C3-Si4 89°; O1-C2-C5-O6 -7°; C2-C5-O6-H14 7°; C2-C5-O7-H15 -81°; hydrogen bond O6-H···O1 1.97 Å", "relative_energy_ev": 0.010}
{"conformer": "3", "shape": "O1-C2-C3-Si4 -73°; O1-C2-C5-O6 127°; C2-C5-O6-H14 -81°; C2-C5-O7-H15 -1°; hydrogen bond O7-H···O1 1.97 Å", "relative_energy_ev": 0.020}

### O=C(C[SiH3])[C@@H](O)S

{"conformer": "1", "shape": "O1-C2-C3-Si4 88°; O1-C2-C5-O6 -19°; C2-C5-O6-H14 21°; C2-C5-S7-H15 -53°; hydrogen bond O6-H···O1 2.03 Å", "relative_energy_ev": 0.000}
{"conformer": "2", "shape": "O1-C2-C3-Si4 -57°; O1-C2-C5-O6 -13°; C2-C5-O6-H14 15°; C2-C5-S7-H15 -55°; hydrogen bond O6-H···O1 2.00 Å", "relative_energy_ev": 0.012}
{"conformer": "3", "shape": "O1-C2-C3-Si4 88°; O1-C2-C5-O6 -14°; C2-C5-O6-H14 21°; C2-C5-S7-H15 174°; hydrogen bond O6-H···O1 2.03 Å", "relative_energy_ev": 0.046}
{"conformer": "4", "shape": "O1-C2-C3-Si4 84°; O1-C2-C5-O6 -15°; C2-C5-O6-H14 23°; C2-C5-S7-H15 173°; hydrogen bond O6-H···O1 2.05 Å", "relative_energy_ev": 0.047}
{"conformer": "5", "shape": "O1-C2-C3-Si4 81°; O1-C2-C5-O6 -12°; C2-C5-O6-H14 14°; C2-C5-S7-H15 81°; hydrogen bond O6-H···O1 1.98 Å", "relative_energy_ev": 0.102}

### O=C(C[SiH3])[C@@H](O)c1cccs1

{"conformer": "1", "shape": "O1-C2-C3-Si4 -81°; O1-C2-C5-O6 2°; C2-C5-O6-H18 -5°; C2-C5-C7-C8 96°; hydrogen bond O6-H···O1 1.95 Å", "relative_energy_ev": 0.000}
{"conformer": "2", "shape": "O1-C2-C3-Si4 -84°; O1-C2-C5-O6 -2°; C2-C5-O6-H18 -1°; C2-C5-C7-C8 -73°; hydrogen bond O6-H···O1 1.95 Å", "relative_energy_ev": 0.019}
{"conformer": "3", "shape": "O1-C2-C3-Si4 -81°; O1-C2-C5-O6 -1°; C2-C5-O6-H18 -1°; C2-C5-C7-C8 -80°; hydrogen bond O6-H···O1 1.95 Å", "relative_energy_ev": 0.022}
{"conformer": "4", "shape": "O1-C2-C3-Si4 87°; O1-C2-C5-O6 -6°; C2-C5-O6-H18 3°; C2-C5-C7-C8 -69°; hydrogen bond O6-H···O1 1.96 Å", "relative_energy_ev": 0.072}